Enthalpies of homolysis, calculated (isolated molecules, 298.15 K, ±0.5 kcal/mol)

**C1CNC2SCNC2C1**

{"bond": "C-H", "radicals_formed": "[CH]1CNC2SCNC2C1 + [H]", "enthalpy_of_homolysis_kcal_per_mol": 99.4}
{"bond": "C-H", "radicals_formed": "[CH]1CCC2NCSC2N1 + [H]", "enthalpy_of_homolysis_kcal_per_mol": 93.2}
{"bond": "N-H", "radicals_formed": "C1C[N]C2SCNC2C1 + [H]", "enthalpy_of_homolysis_kcal_per_mol": 96.6}
{"bond": "C-H", "radicals_formed": "C1CN[C]2SCNC2C1 + [H]", "enthalpy_of_homolysis_kcal_per_mol": 89.4}
{"bond": "C-H", "radicals_formed": "[CH]1NC2CCCNC2S1 + [H]", "enthalpy_of_homolysis_kcal_per_mol": 90.7}
{"bond": "N-H", "radicals_formed": "C1CNC2SC[N]C2C1 + [H]", "enthalpy_of_homolysis_kcal_per_mol": 93.1}
{"bond": "C-H", "radicals_formed": "C1CNC2SCN[C]2C1 + [H]", "enthalpy_of_homolysis_kcal_per_mol": 94.9}
{"bond": "C-H", "radicals_formed": "[CH]1CCNC2SCNC12 + [H]", "enthalpy_of_homolysis_kcal_per_mol": 98.1}

**CN(C)C1CCCC1S(C)(=O)=O**

{"bond": "C-N", "radicals_formed": "[CH3] + C[N]C1CCCC1S(C)(=O)=O", "enthalpy_of_homolysis_kcal_per_mol": 77.2}
{"bond": "C-N", "radicals_formed": "C[N]C + CS(=O)(=O)C1[CH]CCC1", "enthalpy_of_homolysis_kcal_per_mol": 77.1}
{"bond": "C-S", "radicals_formed": "CN(C)C1[CH]CCC1 + C[S](=O)=O", "enthalpy_of_homolysis_kcal_per_mol": 71.7}
{"bond": "C-S", "radicals_formed": "CN(C)C1CCCC1[S](=O)=O + [CH3]", "enthalpy_of_homolysis_kcal_per_mol": 71.2}
{"bond": "C-H", "radicals_formed": "[CH2]N(C)C1CCCC1S(C)(=O)=O + [H]", "enthalpy_of_homolysis_kcal_per_mol": 92.0}
{"bond": "C-H", "radicals_formed": "CN(C)[C]1CCCC1S(C)(=O)=O + [H]", "enthalpy_of_homolysis_kcal_per_mol": 88.9}
{"bond": "C-H", "radicals_formed": "CN(C)C1[CH]CCC1S(C)(=O)=O + [H]", "enthalpy_of_homolysis_kcal_per_mol": 97.4}
{"bond": "C-H", "radicals_formed": "CN(C)C1C[CH]CC1S(C)(=O)=O + [H]", "enthalpy_of_homolysis_kcal_per_mol": 98.5}
{"bond": "C-H", "radicals_formed": "CN(C)C1CC[CH]C1S(C)(=O)=O + [H]", "enthalpy_of_homolysis_kcal_per_mol": 97.2}
{"bond": "C-H", "radicals_formed": "CN(C)C1CCC[C]1S(C)(=O)=O + [H]", "enthalpy_of_homolysis_kcal_per_mol": 96.9}
{"bond": "C-H", "radicals_formed": "[CH2]S(=O)(=O)C1CCCC1N(C)C + [H]", "enthalpy_of_homolysis_kcal_per_mol": 103.8}

**CCCCCCCC1CC1**

{"bond": "C-C", "radicals_formed": "[CH3] + [CH2]CCCCCC1CC1", "enthalpy_of_homolysis_kcal_per_mol": 89.4}
{"bond": "C-C", "radicals_formed": "[CH2]C + [CH2]CCCCC1CC1", "enthalpy_of_homolysis_kcal_per_mol": 87.9}
{"bond": "C-C", "radicals_formed": "[CH2]CC + [CH2]CCCC1CC1", "enthalpy_of_homolysis_kcal_per_mol": 88.3}
{"bond": "C-C", "radicals_formed": "[CH2]CCC + [CH2]CCC1CC1", "enthalpy_of_homolysis_kcal_per_mol": 88.2}
{"bond": "C-C", "radicals_formed": "[CH2]CCCC + [CH2]CC1CC1", "enthalpy_of_homolysis_kcal_per_mol": 88.3}
{"bond": "C-C", "radicals_formed": "[CH2]CCCCC + [CH2]C1CC1", "enthalpy_of_homolysis_kcal_per_mol": 85.7}
{"bond": "C-C", "radicals_formed": "[CH2]CCCCCC + [CH]1CC1", "enthalpy_of_homolysis_kcal_per_mol": 97.9}
{"bond": "C-H", "radicals_formed": "[CH2]CCCCCCC1CC1 + [H]", "enthalpy_of_homolysis_kcal_per_mol": 101.3}
{"bond": "C-H", "radicals_formed": "C[CH]CCCCCC1CC1 + [H]", "enthalpy_of_homolysis_kcal_per_mol": 98.1}
{"bond": "C-H", "radicals_formed": "CC[CH]CCCCC1CC1 + [H]", "enthalpy_of_homolysis_kcal_per_mol": 98.9}
{"bond": "C-H", "radicals_formed": "CCC[CH]CCCC1CC1 + [H]", "enthalpy_of_homolysis_kcal_per_mol": 98.4}
{"bond": "C-H", "radicals_formed": "CCCC[CH]CCC1CC1 + [H]", "enthalpy_of_homolysis_kcal_per_mol": 99.0}
{"bond": "C-H", "radicals_formed": "CCCCC[CH]CC1CC1 + [H]", "enthalpy_of_homolysis_kcal_per_mol": 98.8}
{"bond": "C-H", "radicals_formed": "CCCCCC[CH]C1CC1 + [H]", "enthalpy_of_homolysis_kcal_per_mol": 96.7}
{"bond": "C-H", "radicals_formed": "CCCCCCC[C]1CC1 + [H]", "enthalpy_of_homolysis_kcal_per_mol": 106.0}
{"bond": "C-H", "radicals_formed": "CCCCCCCC1[CH]C1 + [H]", "enthalpy_of_homolysis_kcal_per_mol": 108.2}